## Calculated interaction energies (gas phase, molecules kept rigid in the shapes that they have in contact, zero with the same shapes far apart, from a machine-learned potential, ±0.1 kcal/mol)

### [Cl-] and [SiH4], Cl···Si

distance (Å)	interaction energy (kcal/mol)
2.47	-8.3
2.67	-11.7
2.87	-12.5
3.07	-12.0
3.27	-10.9
3.57	-9.0
3.87	-7.3
4.37	-5.0
4.87	-3.5
5.87	-1.9
6.87	-1.1
8.87	-0.6

### CC(C)CC=N and CC(C)=O, N···C

distance (Å)	interaction energy (kcal/mol)
2.63	-2.2
2.83	-4.2
3.03	-4.6
3.23	-4.4
3.43	-3.9
3.73	-3.0
4.03	-2.3
4.53	-1.5
5.03	-1.0
6.03	-0.5
7.03	-0.3
9.03	-0.1

### C[S@@](=O)CN and S, O···S

distance (Å)	interaction energy (kcal/mol)
2.93	-3.4
3.13	-6.1
3.33	-6.7
3.53	-6.3
3.73	-5.6
4.03	-4.3
4.33	-3.2
4.83	-1.9
5.33	-1.1
6.33	-0.4
7.33	-0.2
9.33	-0.1